**Effects of one substituent, computed (isolated molecules, 298.15 K, ±2 kJ/mol)**

Bond dissociation enthalpy

substituent	molecule	product	bond dissociation enthalpy (kJ/mol)
2-thienyl	O=CCCc1cccs1	O=CC[CH]c1cccs1 + [H]	354.7
vinyl	C=CCCC=O	C=C[CH]CC=O + [H]	357.5
4-nitrophenyl	O=CCCc1ccc([N+](=O)[O-])cc1	O=CC[CH]c1ccc([N+](=O)[O-])cc1 + [H]	367.0
4-chlorophenyl	O=CCCc1ccc(Cl)cc1	O=CC[CH]c1ccc(Cl)cc1 + [H]	368.1
4-methylphenyl	Cc1ccc(CCC=O)cc1	Cc1ccc([CH]CC=O)cc1 + [H]	368.6
phenyl	O=CCCc1ccccc1	O=CC[CH]c1ccccc1 + [H]	370.0
4-pyridyl	O=CCCc1ccncc1	O=CC[CH]c1ccncc1 + [H]	371.5
ethynyl	C#CCCC=O	C#C[CH]CC=O + [H]	374.6
formyl	O=CCCC=O	O=C[CH]CC=O + [H]	385.3
hydroxy	O=CCCO	O=CC[CH]O + [H]	397.6
carbamoyl	NC(=O)CCC=O	NC(=O)[CH]CC=O + [H]	399.6
dimethylphosphino	CP(C)CCC=O	CP(C)[CH]CC=O + [H]	400.3
2-hydroxyethyl	O=CCCCCO	O=CC[CH]CCO + [H]	404.9
nitro	O=CCC[N+](=O)[O-]	O=CC[CH][N+](=O)[O-] + [H]	408.2
chloro	O=CCCCl	O=CC[CH]Cl + [H]	410.5
methylsulfinyl	CS(=O)CCC=O	CS(=O)[CH]CC=O + [H]	412.1
cyclobutyl	O=CCCC1CCC1	O=CC[CH]C1CCC1 + [H]	412.1
methyl	CCCC=O	C[CH]CC=O + [H]	413.5
dimethoxyphosphoryl	COP(=O)(CCC=O)OC	COP(=O)([CH]CC=O)OC + [H]	416.5
trifluoromethoxy	O=CCCOC(F)(F)F	O=CC[CH]OC(F)(F)F + [H]	417.0
phosphono	O=CCCP(=O)(O)O	O=CC[CH]P(=O)(O)O + [H]	417.4
carboxymethyl	O=CCCCC(=O)O	O=CC[CH]CC(=O)O + [H]	419.7
methylsulfonyl	CS(=O)(=O)CCC=O	CS(=O)(=O)[CH]CC=O + [H]	421.6
H	propanal (CCC=O)	[CH2]CC=O + [H]	425.4

substituent	molecule	product	bond dissociation enthalpy (kJ/mol)
dimethylamino	CN(C)c1nccc(S(C)(=O)=O)n1	CN(C)c1n[c]cc(S(C)(=O)=O)n1 + [H]	443.8
methyl	Cc1nccc(S(C)(=O)=O)n1	Cc1n[c]cc(S(C)(=O)=O)n1 + [H]	446.7
ethyl	CCc1nccc(S(C)(=O)=O)n1	CCc1n[c]cc(S(C)(=O)=O)n1 + [H]	446.7
aminomethyl	CS(=O)(=O)c1ccnc(CN)n1	CS(=O)(=O)c1c[c]nc(CN)n1 + [H]	447.8
methylthio	CSc1nccc(S(C)(=O)=O)n1	CSc1n[c]cc(S(C)(=O)=O)n1 + [H]	448.1
benzyl	CS(=O)(=O)c1ccnc(Cc2ccccc2)n1	CS(=O)(=O)c1c[c]nc(Cc2ccccc2)n1 + [H]	448.1
methoxy	COc1nccc(S(C)(=O)=O)n1	COc1n[c]cc(S(C)(=O)=O)n1 + [H]	448.9
H	CS(=O)(=O)c1ccncn1	CS(=O)(=O)c1c[c]ncn1 + [H]	449.5
ethynyl	C#Cc1nccc(S(C)(=O)=O)n1	C#Cc1n[c]cc(S(C)(=O)=O)n1 + [H]	449.8
oxiranyl	CS(=O)(=O)c1ccnc(C2CO2)n1	CS(=O)(=O)c1c[c]nc(C2CO2)n1 + [H]	450.2
methoxycarbonyl	COC(=O)c1nccc(S(C)(=O)=O)n1	COC(=O)c1n[c]cc(S(C)(=O)=O)n1 + [H]	450.6
hydroxymethyl	CS(=O)(=O)c1ccnc(CO)n1	CS(=O)(=O)c1c[c]nc(CO)n1 + [H]	450.8
carbamoyl	CS(=O)(=O)c1ccnc(C(N)=O)n1	CS(=O)(=O)c1c[c]nc(C(N)=O)n1 + [H]	452.5
chloro	CS(=O)(=O)c1ccnc(Cl)n1	CS(=O)(=O)c1c[c]nc(Cl)n1 + [H]	452.6
cyano	CS(=O)(=O)c1ccnc(C#N)n1	CS(=O)(=O)c1c[c]nc(C#N)n1 + [H]	454.6
fluoro	CS(=O)(=O)c1ccnc(F)n1	CS(=O)(=O)c1c[c]nc(F)n1 + [H]	454.7
carboxy	CS(=O)(=O)c1ccnc(C(=O)O)n1	CS(=O)(=O)c1c[c]nc(C(=O)O)n1 + [H]	457.5

Deprotonation enthalpy

substituent	molecule	product	deprotonation enthalpy (kJ/mol)
nitro	CCC(NC(=O)c1ccccc1)[N+](=O)[O-]	CC[C-](NC(=O)c1ccccc1)[N+](=O)[O-]	1436.8
formyl	CCC(C=O)NC(=O)c1ccccc1	CC[C-](C=O)NC(=O)c1ccccc1	1459.5
acetyl	CCC(NC(=O)c1ccccc1)C(C)=O	CC[C-](NC(=O)c1ccccc1)C(C)=O	1478.5
carboxy	CCC(NC(=O)c1ccccc1)C(=O)O	CC[C-](NC(=O)c1ccccc1)C(=O)O	1490.4
methoxycarbonyl	CCC(NC(=O)c1ccccc1)C(=O)OC	CC[C-](NC(=O)c1ccccc1)C(=O)OC	1504.2
cyano	CCC(C#N)NC(=O)c1ccccc1	CC[C-](C#N)NC(=O)c1ccccc1	1509.2
carbamoyl	CCC(NC(=O)c1ccccc1)C(N)=O	CC[C-](NC(=O)c1ccccc1)C(N)=O	1516.7
methylsulfonyl	CCC(NC(=O)c1ccccc1)S(C)(=O)=O	CC[C-](NC(=O)c1ccccc1)S(C)(=O)=O	1517.9